Calculated conformers of C=Cc1ccc(F)s1 (gas phase, atoms numbered as in the SMILES, hydrogens last, ±0.1 kcal/mol)

{"conformer": "1", "shape": "C1-C2-C3-C4 -180°", "energy_above_the_lowest_kcal_per_mol": 0.00}
{"conformer": "2", "shape": "C1-C2-C3-C4 -2°", "energy_above_the_lowest_kcal_per_mol": 1.62}

13
C=Cc1ccc(F)s1 conformer 1, 0.00 kcal/mol
C -1.6469 -1.9930 -0.5361
C -1.4758 -0.6968 -0.2556
C -0.2077 -0.0318 -0.0224
C -0.0199 1.2929 0.2682
C 1.3450 1.6596 0.4463
C 2.1466 0.5803 0.2803
F 3.4713 0.5542 0.3714
S 1.3061 -0.8762 -0.0868
H -2.6338 -2.3991 -0.6946
H -0.8116 -2.6764 -0.6138
H -2.3398 -0.0465 -0.1866
H -0.8431 1.9863 0.3515
H 1.7096 2.6464 0.6782

13
C=Cc1ccc(F)s1 conformer 2, 1.62 kcal/mol
C -1.1592 0.4056 -2.2292
C -0.3539 -0.4600 -1.6044
C 0.1089 -0.3293 -0.2292
C -0.1196 0.6602 0.6910
C 0.5163 0.4380 1.9433
C 1.2135 -0.7265 1.9269
F 1.9254 -1.2390 2.9254
S 1.1226 -1.5678 0.4344
H -1.5409 1.2896 -1.7380
H -1.4527 0.2402 -3.2542
H -0.0033 -1.3316 -2.1439
H -0.7238 1.5289 0.4795
H 0.4667 1.0918 2.7984